**Vibrations of COC(=O)CC(=O)NCC#N, C6H8N2O3, computed (gas phase, harmonic)**

Vibrational wavenumbers, cm⁻¹: 19, 28, 55, 75, 147, 161, 192, 242, 261, 316, 339, 382, 392, 505, 588, 630, 678, 711, 760, 865, 920, 930, 972, 1032, 1060, 1134, 1186, 1207, 1222, 1252, 1288, 1313, 1385, 1391, 1446, 1465, 1483, 1498, 1507, 1581, 1751, 1780, 2298, 3060, 3072, 3086, 3141, 3151, 3158, 3191, 3544
Zero-point energy: 382 kJ/mol
Entropy at 298.15 K (vibrations below 60 cm^-1 counted as 60): 452.4 J/(mol K)
Rotational constants (GHz): 1.994, 0.558, 0.486